## Bond strengths of CCc1ccc(CO)nn1, computed (isolated molecules, 298.15 K, ±0.5 kcal/mol)

bond: radicals formed, bond dissociation enthalpy (kcal/mol)
- C-C: methyl radical ([CH3]) + [CH2]c1ccc(CO)nn1, 79.9
- C-H: CCc1ccc([CH]O)nn1 + hydrogen atom ([H]), 80.2
- C-O: [CH2]c1ccc(CC)nn1 + hydroxyl radical ([OH]), 85.0
- C-H: C[CH]c1ccc(CO)nn1 + hydrogen atom ([H]), 88.4
- C-C: CCc1cc[c]nn1 + [CH2]O, 99.0
- C-C: ethyl radical ([CH2]C) + OCc1cc[c]nn1, 101.3
- C-H: [CH2]Cc1ccc(CO)nn1 + hydrogen atom ([H]), 101.7
- O-H: CCc1ccc(C[O])nn1 + hydrogen atom ([H]), 106.4
- C-H: CCc1c[c]c(CO)nn1 + hydrogen atom ([H]), 111.2
- C-H: CCc1[c]cc(CO)nn1 + hydrogen atom ([H]), 111.3